Bonds broken and formed (calculated, gas phase, 298.15 K, bond dissociation enthalpies in kJ/mol, machine-learned potential, ±3 kJ/mol)

CC(=O)OC(Cl)Cc1ccc(F)cc1 + CCl → CF + CC(=O)OC(Cl)Cc1ccc(Cl)cc1; broken F-C in CC(=O)OC(Cl)Cc1ccc(F)cc1 530, C-Cl in CCl 350; formed F-C in CF 461, C-Cl in CC(=O)OC(Cl)Cc1ccc(Cl)cc1 406; ΔH 880 - 867 = 13 kJ/mol